Bond dissociation enthalpies of c1ncc2c(n1)NCN2 (computed, gas phase, 298.15 K, ±0.5 kcal/mol):

bond  radicals formed          bond dissociation enthalpy (kcal/mol)
C-H   [c]1ncc2c(n1)NCN2 + [H]  109.0
C-H   [c]1ncnc2c1NCN2 + [H]    107.5
N-H   c1ncc2c(n1)[N]CN2 + [H]  83.3
C-H   [CH]1Nc2cncnc2N1 + [H]   84.3
N-H   c1ncc2c(n1)NC[N]2 + [H]  77.1